**Geometry (calculated, gas phase, Å, at the energy minimum)**

23
C6H13NO2S
C 0.138 -0.453 0.581
N 0.474 0.730 -0.184
H -2.867 -1.074 -0.532
H 2.296 1.053 0.719
C 2.157 -0.282 2.091
H 0.135 1.584 -2.064
H 0.082 1.536 0.295
C 0.641 -0.357 2.004
H -1.343 -1.765 -1.127
H 0.286 -1.237 2.541
H 2.595 -1.139 1.565
H 0.609 -1.302 0.066
H -1.995 1.184 -3.701
C -1.803 -0.885 -0.657
H 0.456 -0.146 -2.073
C -1.561 0.340 -1.531
H 2.466 -0.348 3.133
C -0.067 0.651 -1.540
H -2.117 1.179 -1.111
H 0.198 0.521 2.480
O 2.686 0.931 1.594
O -1.263 -0.689 0.636
S -2.203 -0.032 -3.186

Structure: OCC[C@@H]1NC[C@@H](S)CO1

23
C6H13NO2S
H 1.343 0.017 -0.669
H -0.149 1.575 2.248
C -0.419 1.801 -1.168
H -2.658 0.851 -0.134
H -0.872 -0.369 1.165
H -0.845 -2.105 -0.500
H 1.121 -3.669 -0.398
C -0.761 2.203 0.262
C 0.164 -1.784 -0.770
H 1.165 1.715 1.076
H 0.276 -1.914 -1.847
H -1.083 2.275 -1.886
H 0.895 -1.769 1.640
N 0.059 -0.033 0.933
S -2.532 1.960 0.604
C 0.127 1.398 1.211
C 0.315 -0.312 -0.464
O 0.990 -2.687 1.354
H 0.616 2.099 -1.383
H 2.198 -2.281 -0.281
H -0.585 3.271 0.392
O -0.554 0.402 -1.342
C 1.189 -2.643 -0.044

Structure: OCC[C@@H]1NC[C@H](S)CO1

30
C9H18N2O
H 1.288 -1.741 1.556
H 1.506 -1.004 -3.554
H 0.283 -2.007 -4.329
H -2.303 1.478 1.398
O 1.141 -2.865 -2.718
H 1.965 -0.351 0.713
H 1.003 0.228 -1.491
H -1.226 -1.660 -2.353
H 0.358 0.293 3.682
C -0.394 1.093 0.531
H 1.395 1.254 2.639
N 0.544 -1.427 -0.370
C 0.382 0.861 2.754
H -0.263 -2.016 -0.183
H -0.166 2.977 2.905
H -0.814 -0.169 -3.194
C 0.677 -1.696 -3.363
H -1.478 2.959 0.913
H -0.889 -0.556 1.753
C 1.039 -0.899 0.910
C -0.406 -0.974 -2.575
C 0.103 -0.372 -1.278
C 0.014 0.027 1.534
H -1.391 1.895 3.527
C -0.654 2.018 2.737
C -1.330 1.970 1.344
H -1.242 1.160 -1.327
H 1.276 -2.616 -1.792
N -0.934 0.462 -0.660
H 0.515 1.677 0.291

Structure: OCC[C@@H]1NC[C@H]2CCC[C@@H]2N1

30
C9H18N2O
C 1.019 -0.339 0.636
H 0.298 -0.575 1.424
H 2.649 0.062 1.937
C -0.846 0.529 -1.410
H 1.823 -2.234 2.462
C -2.731 1.681 -0.305
C -1.541 1.561 0.649
H -0.276 0.689 -2.329
N 0.904 1.084 0.354
H 1.350 -1.062 -1.233
H 1.670 -2.825 0.163
H 3.551 -2.184 2.126
H -1.451 2.399 1.338
C 2.567 -2.066 1.674
H -1.367 -1.168 -0.180
H 3.139 -0.490 0.335
H -2.934 -0.006 -1.702
C -0.345 1.470 -0.296
H -0.897 -1.594 -1.813
C -2.330 0.894 -1.580
H -1.615 0.652 1.248
N 0.677 -1.222 -0.487
H -2.892 2.730 -0.556
H -3.657 1.313 0.133
C 2.417 -0.649 1.143
H -2.487 1.500 -2.471
H -0.186 2.462 -0.726
O 2.463 -3.054 0.670
C -0.666 -0.926 -0.983
H 1.689 1.367 -0.221

Structure: OCC[C@@H]1NC[C@H]2CCC[C@H]2N1

24
C7H14FNO
C 1.736 0.497 -0.436
C -0.232 -0.796 -1.314
H -2.256 -0.177 -1.395
H 1.643 2.627 -0.192
H 1.974 0.571 -1.497
F -0.011 -0.281 -2.593
H -2.006 -1.850 -1.884
H -1.536 -2.491 0.471
N -0.045 -0.344 1.027
H -1.628 -0.842 2.276
H 2.293 -0.347 -0.023
H 3.257 1.931 0.030
H -2.024 0.440 1.122
H -3.088 -1.659 0.399
C -2.013 -1.531 0.268
H -0.313 1.149 -0.472
C 2.193 1.778 0.225
C -1.474 -0.506 1.251
C -1.707 -1.092 -1.161
H 2.288 2.483 2.047
H 0.365 -1.706 -1.227
H 0.374 0.245 1.733
O 1.960 1.686 1.630
C 0.248 0.216 -0.286

Structure: OCC[C@@H]1NCCC[C@H]1F

25
C7H15NO2
C 1.167 1.052 -1.416
H -0.185 0.878 2.554
C -0.395 0.522 0.450
O 1.119 -1.355 2.668
C -1.172 0.234 -1.815
H -1.748 0.254 2.061
H -1.804 -0.390 -2.446
C 0.240 0.309 -2.377
H -2.065 -0.507 -0.127
H -0.778 -1.453 3.316
H -0.719 1.568 0.330
H 2.201 0.992 -1.755
H 1.701 1.016 0.683
N -1.128 -0.347 -0.473
H 1.572 -1.311 1.815
C 1.063 0.467 -0.010
H 0.613 -0.705 -2.534
C -0.669 0.145 1.904
H -1.607 1.245 -1.794
H 0.228 0.801 -3.349
H -0.575 -2.002 1.658
O 1.530 -0.881 -0.008
H 0.783 -1.398 -0.341
C -0.259 -1.244 2.382
H 0.890 2.109 -1.377

Structure: OCC[C@@H]1NCCC[C@@H]1O